Computed bond lengths and angles (gas phase, atoms numbered as in the SMILES, hydrogens last)

**CSCNS(=O)(=O)CCN**

bond: length (Å)
C1-S2: 1.801
S2-C3: 1.801
C3-N4: 1.455
N4-S5: 1.633
S5=O6: 1.434
S5=O7: 1.429
S5-C8: 1.772
C8-C9: 1.523
C9-N10: 1.458

angle: value (degrees)
C1-S2-C3: 100.1
S2-C3-N4: 114.0
C3-N4-S5: 121.9
N4-S5-O6: 109.0
N4-S5-O7: 106.6
N4-S5-C8: 103.9
O6-S5-O7: 120.6
O6-S5-C8: 107.5
O7-S5-C8: 108.1
S5-C8-C9: 111.5
C8-C9-N10: 110.4

**CSCNS(=O)(=O)CF**

bond: length (Å)
C1-S2: 1.801
S2-C3: 1.799
C3-N4: 1.455
N4-S5: 1.618
S5=O6: 1.427
S5=O7: 1.425
S5-C8: 1.786
C8-F9: 1.368

angle: value (degrees)
C1-S2-C3: 99.6
S2-C3-N4: 113.8
C3-N4-S5: 123.1
N4-S5-O6: 107.7
N4-S5-O7: 109.2
N4-S5-C8: 103.8
O6-S5-O7: 122.5
O6-S5-C8: 105.1
O7-S5-C8: 107.1
S5-C8-F9: 109.6

**CSCNS(=O)(=O)CNC(C)=O**

bond: length (Å)
C1-S2: 1.803
S2-C3: 1.790
C3-N4: 1.466
N4-S5: 1.635
S5=O6: 1.429
S5=O7: 1.431
S5-C8: 1.788
C8-N9: 1.426
N9-C10: 1.368
C10-C11: 1.505
C10=O12: 1.218

angle: value (degrees)
C1-S2-C3: 99.9
S2-C3-N4: 110.6
C3-N4-S5: 118.4
N4-S5-O6: 111.9
N4-S5-O7: 105.8
N4-S5-C8: 102.6
O6-S5-O7: 121.1
O6-S5-C8: 106.0
O7-S5-C8: 108.0
S5-C8-N9: 112.3
C8-N9-C10: 120.2
N9-C10-C11: 115.4
N9-C10-O12: 122.1
C11-C10-O12: 122.5

**CSCNS(=O)(=O)CS**

bond: length (Å)
C1-S2: 1.801
S2-C3: 1.800
C3-N4: 1.456
N4-S5: 1.624
S5=O6: 1.430
S5=O7: 1.429
S5-C8: 1.781
C8-S9: 1.796

angle: value (degrees)
C1-S2-C3: 99.7
S2-C3-N4: 113.4
C3-N4-S5: 122.9
N4-S5-O6: 109.2
N4-S5-O7: 107.2
N4-S5-C8: 104.5
O6-S5-O7: 121.6
O6-S5-C8: 106.7
O7-S5-C8: 106.4
S5-C8-S9: 113.5

**CSCNS(=O)(=O)Cc1ccccc1**

bond: length (Å)
C1-S2: 1.801
S2-C3: 1.800
C3-N4: 1.455
N4-S5: 1.629
S5=O6: 1.431
S5=O7: 1.429
S5-C8: 1.784
C8-C9: 1.498
C9:C10: 1.394
C10:C11: 1.391
C11:C12: 1.390
C12:C13: 1.392
C13:C14: 1.389
C14:C9: 1.395

angle: value (degrees)
C1-S2-C3: 100.0
S2-C3-N4: 114.0
C3-N4-S5: 122.4
N4-S5-O6: 109.3
N4-S5-O7: 106.6
N4-S5-C8: 103.7
O6-S5-O7: 121.3
O6-S5-C8: 106.9
O7-S5-C8: 107.7
S5-C8-C9: 111.8
C8-C9-C10: 120.1
C8-C9-C14: 120.5
C10-C9-C14: 119.3
C9-C10-C11: 120.5